## Calculated conformers (gas phase, atoms numbered as in the SMILES, hydrogens last, ±0.4 kJ/mol)

### CCCC(=O)OCC(F)(F)F

conformer: shape | energy above the lowest (kJ/mol)
- 1: C1-C2-C3-C4 -70°; C2-C3-C4-O5 -16°; C3-C4-O6-C7 178°; C4-O6-C7-C8 -179°; O6-C7-C8-F9 -60° | 0.0
- 2: C1-C2-C3-C4 -180°; C2-C3-C4-O5 0°; C3-C4-O6-C7 180°; C4-O6-C7-C8 -180°; O6-C7-C8-F9 -60° | 0.4
- 3: C1-C2-C3-C4 -68°; C2-C3-C4-O5 -28°; C3-C4-O6-C7 -179°; C4-O6-C7-C8 103°; O6-C7-C8-F9 61° | 0.6
- 4: C1-C2-C3-C4 -71°; C2-C3-C4-O5 -11°; C3-C4-O6-C7 174°; C4-O6-C7-C8 -102°; O6-C7-C8-F9 179° | 0.7
- 5: C1-C2-C3-C4 59°; C2-C3-C4-O5 -116°; C3-C4-O6-C7 -178°; C4-O6-C7-C8 -177°; O6-C7-C8-F9 -59° | 1.9

### CCCC(=O)OCCO

- 1: C1-C2-C3-C4 68°; C2-C3-C4-O5 20°; C3-C4-O6-C7 -173°; C4-O6-C7-C8 -75°; O6-C7-C8-O9 92°; hydrogen bond O9-H···O5 1.91 Å | 0.0
- 2: C1-C2-C3-C4 179°; C2-C3-C4-O5 1°; C3-C4-O6-C7 -176°; C4-O6-C7-C8 -74°; O6-C7-C8-O9 92°; hydrogen bond O9-H···O5 1.91 Å | 0.9
- 3: C1-C2-C3-C4 70°; C2-C3-C4-O5 16°; C3-C4-O6-C7 -178°; C4-O6-C7-C8 178°; O6-C7-C8-O9 63° | 1.5
- 4: C1-C2-C3-C4 58°; C2-C3-C4-O5 -112°; C3-C4-O6-C7 179°; C4-O6-C7-C8 75°; O6-C7-C8-O9 -91°; hydrogen bond O9-H···O5 1.91 Å | 2.0
- 5: C1-C2-C3-C4 -179°; C2-C3-C4-O5 4°; C3-C4-O6-C7 180°; C4-O6-C7-C8 -179°; O6-C7-C8-O9 63° | 2.1

### CCCC(=O)OCCc1ccccc1

- 1: C1-C2-C3-C4 69°; C2-C3-C4-O5 18°; C3-C4-O6-C7 -179°; C4-O6-C7-C8 -82°; O6-C7-C8-C9 -178° | 0.0
- 2: C1-C2-C3-C4 -69°; C2-C3-C4-O5 -17°; C3-C4-O6-C7 176°; C4-O6-C7-C8 -81°; O6-C7-C8-C9 -178° | 0.1
- 3: C1-C2-C3-C4 -68°; C2-C3-C4-O5 -20°; C3-C4-O6-C7 -179°; C4-O6-C7-C8 77°; O6-C7-C8-C9 54° | 0.2
- 4: C1-C2-C3-C4 -180°; C2-C3-C4-O5 1°; C3-C4-O6-C7 -179°; C4-O6-C7-C8 82°; O6-C7-C8-C9 178° | 0.8
- 5: C1-C2-C3-C4 64°; C2-C3-C4-O5 54°; C3-C4-O6-C7 179°; C4-O6-C7-C8 -80°; O6-C7-C8-C9 -177° | 1.1

### CCCC(=O)OCCl

- 1: C1-C2-C3-C4 69°; C2-C3-C4-O5 18°; C3-C4-O6-C7 -174°; C4-O6-C7-Cl8 84° | 0.0
- 2: C1-C2-C3-C4 -70°; C2-C3-C4-O5 -11°; C3-C4-O6-C7 -179°; C4-O6-C7-Cl8 85° | 0.2
- 3: C1-C2-C3-C4 59°; C2-C3-C4-O5 -114°; C3-C4-O6-C7 -173°; C4-O6-C7-Cl8 85° | 0.8
- 4: C1-C2-C3-C4 -70°; C2-C3-C4-O5 -17°; C3-C4-O6-C7 177°; C4-O6-C7-Cl8 -179° | 7.3
- 5: C1-C2-C3-C4 -180°; C2-C3-C4-O5 1°; C3-C4-O6-C7 -180°; C4-O6-C7-Cl8 180° | 7.8